# Heats of reaction, computed (isolated molecules, 298.15 K, ±0.6 kcal/mol)

reaction: type | heat of reaction (kcal/mol) | Gibbs energy of reaction (kcal/mol)
- CCCC(C)OC(=O)CS + O → CCCC(C)O + O=C(O)CS: hydrolysis of the C(=O)-O bond | 5.3 | 3.4